**Reaction energies (calculated, isolated molecules, 298.15 K, from a machine-learned potential, ±0.7 kcal/mol)**

reaction: type, ΔH (kcal/mol), Gibbs energy of reaction (kcal/mol), log10 K
CCc1cscn1 + C → CC + Cc1cscn1: exchange of groups with methane, 2.6, 1.8, -1.3
CCc1cscn1 + ClCl → CC(Cl)c1cscn1 + Cl: chlorination of a saturated carbon, -29.9, -29.0, 21.3
CCc1cscn1 + ClCl → CCc1ncsc1Cl + Cl: chlorination of the aromatic ring, -24.8, -24.3, 17.8
CCc1cscn1 + O[N+](=O)[O-] → CCc1csc([N+](=O)[O-])n1 + O: nitration of the aromatic ring with nitric acid, -24.1, -22.8, 16.7
CCc1cscn1 + O[N+](=O)[O-] → CCc1ncsc1[N+](=O)[O-] + O: nitration of the aromatic ring with nitric acid, -24.3, -22.7, 16.6
CCc1cscn1 + ClCl → ClCCc1cscn1 + Cl: chlorination of a saturated carbon, -28.9, -28.3, 20.7
CCc1cscn1 + ClCl → CCc1csc(Cl)n1 + Cl: chlorination of the aromatic ring, -27.0, -26.6, 19.5
CC(=O)NCCCCC(F)(F)F + ClCl → CC(=O)NC(Cl)CCCC(F)(F)F + Cl: chlorination of a saturated carbon, -31.1, -30.8, 22.6
CC(=O)NCCCCC(F)(F)F + ClCl → O=C(CCl)NCCCCC(F)(F)F + Cl: chlorination of a saturated carbon, -27.1, -25.7, 18.8
CC(=O)NCCCCC(F)(F)F + C → CC + O=CNCCCCC(F)(F)F: exchange of groups with methane, 8.7, 8.2, -6.0
CC(=O)NCCCCC(F)(F)F + O → CC(=O)O + NCCCCC(F)(F)F: hydrolysis of the C(=O)-N bond, 6.6, 4.2, -3.1
CC(=O)NCCCCC(F)(F)F + C → CCCCC(F)(F)F + CNC(C)=O: exchange of groups with methane, 5.1, 0.8, -0.6
CN(C)c1cc(C(=O)O)no1 + O[N+](=O)[O-] → CN(C)c1onc(C(=O)O)c1[N+](=O)[O-] + O: nitration of the aromatic ring with nitric acid, -18.9, -17.6, 12.9
CN(C)c1cc(C(=O)O)no1 + ClCl → CN(CCl)c1cc(C(=O)O)no1 + Cl: chlorination of a saturated carbon, -30.7, -29.7, 21.8
CN(C)c1cc(C(=O)O)no1 → CN(C)c1ccno1 + O=C=O: loss of carbon dioxide, -6.7, -17.3, 12.7
CN(C)c1cc(C(=O)O)no1 + CO → COC(=O)c1cc(N(C)C)on1 + O: esterification with methanol, -4.2, -3.1, 2.3
CN(C)c1cc(C(=O)O)no1 + ClCl → CN(C)c1onc(C(=O)O)c1Cl + Cl: chlorination of the aromatic ring, -20.4, -19.9, 14.6
CN(C)c1cc(C(=O)O)no1 + C → Cc1cc(N(C)C)on1 + O=CO: exchange of groups with methane, 4.6, 2.4, -1.7
CN(C)c1cc(C(=O)O)no1 + CN → CNC(=O)c1cc(N(C)C)on1 + O: condensation of the acid with methylamine, -10.6, -10.2, 7.4
C(#Cn1cccc1)c1ccccc1 + C → C#Cn1cccc1 + Cc1ccccc1: exchange of groups with methane, 7.9, 5.5, -4.0
C(#Cn1cccc1)c1ccccc1 + O[N+](=O)[O-] → O=[N+]([O-])c1ccc(C#Cn2cccc2)cc1 + O: nitration of the aromatic ring with nitric acid, -30.7, -29.0, 21.3
C(#Cn1cccc1)c1ccccc1 + ClCl → Clc1ccc(C#Cn2cccc2)cc1 + Cl: chlorination of the aromatic ring, -29.2, -28.5, 20.9
C(#Cn1cccc1)c1ccccc1 + ClCl → Clc1cccc(C#Cn2cccc2)c1 + Cl: chlorination of the aromatic ring, -29.0, -28.7, 21.0
C(#Cn1cccc1)c1ccccc1 + [H][H] → C(=Cn1cccc1)c1ccccc1: hydrogenation of the C#C bond to C=C, -47.8, -39.1, 28.7
C(#Cn1cccc1)c1ccccc1 + O[N+](=O)[O-] → O=[N+]([O-])c1ccn(C#Cc2ccccc2)c1 + O: nitration of the aromatic ring with nitric acid, -29.6, -28.2, 20.6
C=CN1CCC(C(C)C)CC1=O + C → C=CN1CCC(CC)CC1=O + CC: exchange of groups with methane, 3.4, 2.3, -1.7
C=CN1CCC(C(C)C)CC1=O + ClCl → C=CN1C(=O)CC(C(C)C)CC1Cl + Cl: chlorination of a saturated carbon, -31.6, -30.7, 22.5
C=CN1CCC(C(C)C)CC1=O + Cl → CC(C)C1CCN(C(C)Cl)C(=O)C1: addition of hydrogen chloride to the C=C bond, -14.3, -3.6, 2.6
C=CN1CCC(C(C)C)CC1=O + ClCl → C=CN1CCC(Cl)(C(C)C)CC1=O + Cl: chlorination of a saturated carbon, -32.4, -31.3, 23.0
C=CN1CCC(C(C)C)CC1=O + [H][H] → CCN1CCC(C(C)C)CC1=O: hydrogenation of the C=C bond, -26.8, -18.5, 13.6
C=CN1CCC(C(C)C)CC1=O + Br → CC(C)C1CCN(CCBr)C(=O)C1: addition of hydrogen bromide to the C=C bond, -14.3, -3.3, 2.4
C=CN1CCC(C(C)C)CC1=O + O → CC(C)C1CCN(C(C)O)C(=O)C1: addition of water to the C=C bond, -12.9, -1.3, 0.9
C=CN1CCC(C(C)C)CC1=O + C=CC=C → CC(C)C1CCN(C2CC=CCC2)C(=O)C1: Diels-Alder reaction with 1,3-butadiene, -35.1, -20.3, 14.9
CC(C)C1CCN(C)C1 + ClCl → CC(C)C1CCN(C)C1Cl + Cl: chlorination of a saturated carbon, -37.5, -36.9, 27.1
CC(C)C1CCN(C)C1 + C → CC1CCN(C)C1 + CCC: exchange of groups with methane, 4.5, 2.5, -1.9
CC(C)C1CCN(C)C1 + ClCl → CC(C)C1CN(C)CC1Cl + Cl: chlorination of a saturated carbon, -30.5, -29.8, 21.9
CC(C)C1CCN(C)C1 + C → CC + CCC1CCN(C)C1: exchange of groups with methane, 4.4, 3.1, -2.3
NNC1NCCCN1 + ClCl → NNC1NCC(Cl)CN1 + Cl: chlorination of a saturated carbon, -28.5, -28.1, 20.6
Oc1nccc(-c2ccccc2)n1 + O[N+](=O)[O-] → O=[N+]([O-])c1ccccc1-c1ccnc(O)n1 + O: nitration of the aromatic ring with nitric acid, -24.7, -23.1, 16.9
Oc1nccc(-c2ccccc2)n1 + ClCl → Oc1ncc(Cl)c(-c2ccccc2)n1 + Cl: chlorination of the aromatic ring, -24.3, -23.8, 17.4
Oc1nccc(-c2ccccc2)n1 + ClCl → Oc1nccc(-c2ccc(Cl)cc2)n1 + Cl: chlorination of the aromatic ring, -29.4, -28.9, 21.2
Oc1nccc(-c2ccccc2)n1 + O[N+](=O)[O-] → O=[N+]([O-])c1ccc(-c2ccnc(O)n2)cc1 + O: nitration of the aromatic ring with nitric acid, -29.8, -28.5, 20.9